# Computed geometry (gas phase, Å, at the energy minimum)

19
C5H10O3S
S -1.62 0.58 0.07
C -1.73 -0.40 1.58
H 2.21 0.94 -1.50
H 1.96 -1.35 -1.59
H -1.37 1.16 3.02
C 0.18 0.46 -2.00
C 1.67 0.41 -2.29
H -2.80 -0.45 1.82
H -1.38 -1.40 1.34
C -0.15 -0.09 -0.63
H -0.36 -0.15 -2.74
O 0.53 -0.93 -0.08
H 0.70 -0.33 1.91
H -0.20 1.48 -2.08
O 0.41 0.38 2.48
O 2.14 -0.92 -2.42
C -0.96 0.19 2.75
H -1.10 -0.48 3.61
H 1.87 0.91 -3.23

Structure: O=C(CCO)SCCO

32
C11H9ClF3N5O3
C 0.86 2.13 -0.13
C -2.56 -0.33 -0.43
H -0.60 1.13 1.82
F -2.63 -3.71 -0.86
N -2.37 1.73 0.19
N -3.35 1.61 -0.62
N -3.50 0.32 -1.04
H 3.73 -1.35 -0.89
O -2.23 -1.63 -0.48
C 3.29 1.22 -1.14
H -0.43 -2.54 3.12
C 2.43 0.31 -0.52
C 1.74 3.02 -0.75
N -0.19 -1.77 2.53
C -1.17 -0.90 2.20
C 2.78 -1.14 -0.39
C -0.74 0.22 1.24
F -4.31 -2.43 -0.43
F -3.30 -2.28 -2.32
C 2.94 2.56 -1.24
N -1.83 0.50 0.33
O 0.42 -0.17 0.57
C -3.14 -2.50 -1.03
H 4.23 0.88 -1.53
C 1.22 0.80 -0.02
H 0.66 -1.78 2.00
O -2.30 -0.91 2.64
H -0.09 2.50 0.22
H 1.47 4.07 -0.84
H 2.01 -1.77 -0.83
H 2.89 -1.42 0.66
Cl 4.04 3.66 -2.01

Structure: Cc1cc(Cl)ccc1O[C@H](C(N)=O)n1nnnc1OC(F)(F)F

36
C16H16O2S2
C 0.41 3.78 0.67
S 0.16 -2.72 -2.91
H 1.02 5.82 0.44
H -2.04 2.42 0.18
H 1.49 -2.10 0.95
H -2.91 -3.57 1.74
C 2.55 4.44 -0.18
H -0.58 1.65 2.01
C -2.31 -3.44 0.85
C 2.89 3.10 -0.33
C -0.31 1.42 0.98
C -1.11 -2.73 0.95
C -0.28 -2.55 -0.16
O -0.78 -2.25 2.18
H 0.34 -0.06 -0.99
C -0.73 -3.04 -1.40
C -2.72 -3.94 -0.38
H -3.65 -4.48 -0.46
H 3.26 5.21 -0.46
H -0.56 4.05 1.07
C -1.57 1.44 0.12
O 0.22 0.09 1.06
C 1.04 -1.85 -0.01
H 3.85 2.83 -0.73
C 0.90 -0.34 -0.09
H 1.73 -2.17 -0.79
H -1.34 1.24 -0.92
H -0.31 -1.41 2.05
C 1.30 4.78 0.32
C 0.73 2.43 0.53
S 2.53 0.43 -0.18
H 1.24 -3.46 -2.65
H -2.26 0.69 0.49
H -2.25 -4.10 -2.47
C 1.99 2.09 0.02
C -1.94 -3.73 -1.51

Structure: C[C@H]1O[C@H](Cc2c(O)cccc2S)Sc2ccccc21

25
C7H12N2O4
O -1.68 -1.13 -2.94
O -0.51 0.58 3.95
O -0.31 -0.97 0.26
H -0.74 -2.44 -1.01
C -0.36 -1.42 -1.03
H 2.08 1.40 -0.00
N 0.43 0.47 1.91
H 2.53 0.10 -2.12
O -1.99 0.30 -1.34
H -2.62 1.42 2.90
H 1.62 -2.06 -1.38
C 1.56 0.07 -1.64
H 1.18 -0.02 2.37
H -1.67 2.27 1.66
H -0.34 1.09 0.11
H 0.77 -1.57 -2.84
N -1.45 -0.67 -1.84
C 0.95 -1.31 -1.80
H 0.93 0.82 -2.13
C -0.63 0.75 2.76
H -2.25 0.63 1.34
C -1.88 1.30 2.12
C 0.33 0.32 0.51
C 1.68 0.40 -0.16
H 2.36 -0.31 0.33

Structure: CC(=O)N[C@H]1CCC[C@H]([N+](=O)[O-])O1

25
C7H12N2O4
H 3.24 2.88 -0.19
O -1.40 -1.30 3.16
H 3.16 1.42 0.81
N 0.86 0.94 -0.14
H -2.77 -0.07 1.54
H -1.48 -0.51 -2.09
H -0.69 -2.67 -1.14
N -0.93 -0.53 2.35
C -1.81 -0.30 1.09
H -2.75 -1.58 -0.30
H 0.96 0.86 0.86
O -1.42 0.82 0.39
C -1.86 -1.60 0.32
H 0.28 -0.56 -2.16
H -0.70 1.59 -1.31
C -0.63 -1.75 -0.56
H 0.28 -1.80 0.05
C 1.83 1.47 -0.91
H -1.98 -2.42 1.03
C -0.47 0.74 -0.68
C 3.12 1.80 -0.21
C -0.57 -0.54 -1.48
O 1.66 1.67 -2.11
H 3.95 1.39 -0.79
O 0.13 0.05 2.46

Structure: CC(=O)N[C@H]1CCC[C@@H]([N+](=O)[O-])O1